Chair cut from silicon, H20Si14, heated, 1.5 ps at each temperature, computed:

temperature (K)	bonds left from before heating	pieces	outcome
300	100%	1	bends but holds
700	100%	1	bends but holds
1100	100%	1	bends but holds
1600	100%	1	bends but holds
2200	100%	1	bends but holds

Relaxed (Å):
Si -5.29 2.74 2.76
Si -3.58 1.87 1.44
Si -4.10 4.16 4.18
Si -2.18 0.51 2.74
Si -2.74 5.30 2.68
Si -0.86 -0.84 1.38
Si -1.91 3.55 1.38
Si 0.55 -2.19 2.68
Si -0.51 2.20 2.69
Si 1.38 -3.93 1.36
Si 0.82 0.85 1.33
Si 2.74 -2.78 -0.13
Si 2.21 -0.51 2.63
Si 3.93 -1.37 1.30
H -6.23 3.54 1.95
H -6.05 1.68 3.47
H -4.05 1.29 0.16
H -4.95 5.03 5.03
H -3.24 3.33 5.06
H -2.77 -0.09 3.96
H -1.66 6.08 3.32
H -3.57 6.22 1.86
H -1.49 -1.46 0.19
H -1.36 3.97 0.07
H 0.01 -2.63 3.98
H 0.12 2.83 3.88
H 0.31 -4.71 0.72
H 2.22 -4.85 2.18
H 1.40 1.45 0.11
H 3.60 -3.64 -0.98
H 1.88 -1.94 -1.01
H 2.68 0.06 3.92
H 4.87 -2.18 2.11
H 4.69 -0.31 0.61

Cross cut from different solids and heated, 1.5 ps at each temperature:

cut from           atoms     300 K                         700 K                         1100 K                        1600 K                                 2200 K
silicon            H58Si43   holds its shape               holds its shape               holds its shape               bends but holds                        bends but holds
copper chloride    Cu11Cl11  loses its shape without heat  loses its shape without heat  loses its shape without heat  loses its shape without heat           loses its shape without heat
magnesium oxide    Mg20O20   loses its shape without heat  loses its shape without heat  loses its shape without heat  loses its shape without heat           loses its shape without heat
zinc oxide         Zn12O12   bends but holds               rearranges                    rearranges                    rearranges                             loses its order and draws into a ball
table salt         Na20Cl20  loses its shape without heat  loses its shape without heat  loses its shape without heat  loses its shape without heat           loses its shape without heat
zinc sulfide       Zn10S10   bends but holds               bends but holds               bends but holds               loses its order and draws into a ball  rearranges
calcium oxide      Ca20O20   loses its shape without heat  loses its shape without heat  loses its shape without heat  loses its shape without heat           loses its shape without heat
diamond            C33H48    holds its shape               holds its shape               holds its shape               holds its shape                        holds its shape
silver             Ag44      loses its shape without heat  loses its shape without heat  loses its shape without heat  loses its shape without heat           loses its shape without heat
copper             Cu42      loses its shape without heat  loses its shape without heat  loses its shape without heat  loses its shape without heat           loses its shape without heat
silver chloride    Ag24Cl24  loses its shape without heat  loses its shape without heat  loses its shape without heat  loses its shape without heat           loses its shape without heat
silicon carbide    C7H20Si7  holds its shape               holds its shape               holds its shape               holds its shape                        holds its shape
lithium fluoride   Li20F20   loses its shape without heat  loses its shape without heat  loses its shape without heat  loses its shape without heat           loses its shape without heat
potassium bromide  K20Br20   bends but holds               bends but holds               rearranges                    loses its order                        loses its order
gold               Au46      loses its shape without heat  loses its shape without heat  loses its shape without heat  loses its shape without heat           loses its shape without heat
germanium          Ge27H38   holds its shape               holds its shape               holds its shape               holds its shape                        holds its shape